# Calculated tautomeric equilibria (isolated molecules, 298.15 K, from a machine-learned potential, ±1.7 kJ/mol)

tautomer A	tautomer B	ΔH (A to B) (kJ/mol)	ΔG (A to B) (kJ/mol)
NCc1ncc(C(F)(F)F)[nH]1	NCc1nc(C(F)(F)F)c[nH]1	-7.4	-7.4
NCc1ncc(C=O)[nH]1	NCc1nc(C=O)c[nH]1	6.5	6.5
NCC1=NC(C=O)C=N1	NCc1nc(C=O)c[nH]1	-97.3	-93.7
NCC1=NC(=CO)C=N1	NCc1nc(C=O)c[nH]1	-62.9	-62.3
NCc1ncc(Cc2ccccc2)[nH]1	NCc1nc(Cc2ccccc2)c[nH]1	-3.0	-3.4
NCc1ncc(F)[nH]1	NCc1nc(F)c[nH]1	-20.2	-19.7
NCc1ncc(N)[nH]1	NCc1nc(N)c[nH]1	-10.5	-9.7
NCC1=NCC(S)=N1	NCc1nc(S)c[nH]1	-43.6	-44.0
NCC1=NC(=S)CN1	NCc1nc(S)c[nH]1	-34.2	-34.9
NCc1ncc(S)[nH]1	NCc1nc(S)c[nH]1	1.4	0.1
NCC1=NCC(=S)N1	NCc1nc(S)c[nH]1	-9.7	-12.1
N=C1C=NC(C(=O)O)N1	Nc1c[nH]c(C(=O)O)n1	-85.9	-85.2
Nc1cnc(C(=O)O)[nH]1	Nc1c[nH]c(C(=O)O)n1	-8.0	-7.3
NC1=NC(=C(O)O)N=C1	Nc1c[nH]c(C(=O)O)n1	-77.5	-78.9
N=C1C=NC(=C(O)O)N1	Nc1c[nH]c(C(=O)O)n1	-139.4	-137.8
Nc1cnc(C(F)(F)F)[nH]1	Nc1c[nH]c(C(F)(F)F)n1	-10.6	-9.0
Nc1cnc(C2CC2)[nH]1	Nc1c[nH]c(C2CC2)n1	-10.6	-9.0
Nc1cnc(Cl)[nH]1	Nc1c[nH]c(Cl)n1	-9.1	-6.7
Nc1c[nH]c(=S)[nH]1	Nc1c[nH]c(S)n1	16.2	13.5
Nc1cnc(S)[nH]1	Nc1c[nH]c(S)n1	-10.7	-8.0
Nc1cnc([N+](=O)[O-])[nH]1	Nc1c[nH]c([N+](=O)[O-])n1	-9.2	-8.4